**Bonds broken and formed (calculated, gas phase, 298.15 K, bond dissociation enthalpies in kcal/mol, ±0.6 kcal/mol)**

N#Cc1ccc(CC(=O)c2nnsn2)cc1 + hydrogen chloride (Cl) -> N#Cc1ccc(Cl)cc1 + CC(=O)c1nnsn1; broken C-C in N#Cc1ccc(CC(=O)c2nnsn2)cc1 96.3, Cl-H in hydrogen chloride (Cl) 103.0; formed C-Cl in N#Cc1ccc(Cl)cc1 96.6, C-H in CC(=O)c1nnsn1 95.4; ΔH 199.3 - 192.0 = 7.3 kcal/mol